Conformers (calculated, isolated molecules, atoms numbered as in the SMILES, hydrogens last, machine-learned potential, ±0.004 eV)

OCOCBr:

| conformer | shape | ΔE (eV) |
| --- | --- | --- |
| 1 | H6-O1-C2-O3 69°; O1-C2-O3-C4 64°; C2-O3-C4-Br5 74° | 0.000 |
| 2 | H6-O1-C2-O3 94°; O1-C2-O3-C4 -48°; C2-O3-C4-Br5 -61° | 0.037 |
| 3 | H6-O1-C2-O3 -66°; O1-C2-O3-C4 98°; C2-O3-C4-Br5 -69° | 0.052 |
| 4 | H6-O1-C2-O3 -70°; O1-C2-O3-C4 -178°; C2-O3-C4-Br5 -74° | 0.108 |
| 5 | H6-O1-C2-O3 -63°; O1-C2-O3-C4 169°; C2-O3-C4-Br5 71° | 0.118 |

C[C@@H]1C[C@@H](N(C)C)CO1:

| conformer | shape | ΔE (eV) |
| --- | --- | --- |
| 1 | C3-C4-N5-C6 173° | 0.000 |
| 2 | C3-C4-N5-C6 -78° | 0.058 |
| 3 | C3-C4-N5-C6 -171° | 0.083 |
| 4 | C3-C4-N5-C6 55° | 0.084 |
| 5 | C3-C4-N5-C6 -74° | 0.101 |